## Bond strengths (calculated, gas phase, 298.15 K, ±0.6 kcal/mol)

### C=CC(OC(=O)CC(C)=O)P(C)C

bond  radicals formed                                     bond dissociation enthalpy (kcal/mol)
C-P   C=C[CH]OC(=O)CC(C)=O + C[P]C                        57.4
C-O   C=C[CH]P(C)C + CC(=O)CC([O])=O                      74.1
C-P   C=CC(OC(=O)CC(C)=O)[P]C + methyl radical ([CH3])    75.9
C-C   [CH2]C(=O)OC(C=C)P(C)C + acetyl radical (C[C]=O)    78.9
C-H   C=C[C](OC(=O)CC(C)=O)P(C)C + hydrogen atom ([H])    84.9
C-C   C=CC(OC(=O)C[C]=O)P(C)C + methyl radical ([CH3])    85.3
C-C   C=CC(O[C]=O)P(C)C + [CH2]C(C)=O                     86.2
C-O   C=CC([O])P(C)C + CC(=O)C[C]=O                       90.3
C-H   C=CC(OC(=O)[CH]C(C)=O)P(C)C + hydrogen atom ([H])   93.9
C-H   [CH2]C(=O)CC(=O)OC(C=C)P(C)C + hydrogen atom ([H])  96.9
C-C   vinyl radical ([CH]=C) + CC(=O)CC(=O)O[CH]P(C)C     97.4
C-H   [CH2]P(C)C(C=C)OC(=O)CC(C)=O + hydrogen atom ([H])  98.0
C-H   C=[C]C(OC(=O)CC(C)=O)P(C)C + hydrogen atom ([H])    109.5
C-H   [CH]=CC(OC(=O)CC(C)=O)P(C)C + hydrogen atom ([H])   112.2

### C=CC(OC(=O)CC(C)C)C(C)C

bond  radicals formed                                      bond dissociation enthalpy (kcal/mol)
C-C   C=C[CH]OC(=O)CC(C)C + isopropyl radical (C[CH]C)     73.1
C-O   C=C[CH]C(C)C + CC(C)CC([O])=O                        76.1
C-C   [CH2]C(=O)OC(C=C)C(C)C + isopropyl radical (C[CH]C)  84.9
C-H   C=C[C](OC(=O)CC(C)C)C(C)C + hydrogen atom ([H])      85.7
C-C   C=CC(OC(=O)C[CH]C)C(C)C + methyl radical ([CH3])     89.1
C-C   C=CC([CH]C)OC(=O)CC(C)C + methyl radical ([CH3])     89.5
C-C   C=CC(O[C]=O)C(C)C + [CH2]C(C)C                       93.2
C-H   C=CC(OC(=O)[CH]C(C)C)C(C)C + hydrogen atom ([H])     94.9
C-H   C=CC(OC(=O)CC(C)C)[C](C)C + hydrogen atom ([H])      97.2
C-H   C=CC(OC(=O)C[C](C)C)C(C)C + hydrogen atom ([H])      97.2
C-C   vinyl radical ([CH]=C) + CC(C)[CH]OC(=O)CC(C)C       99.6
C-O   C=CC([O])C(C)C + CC(C)C[C]=O                         100.7
C-H   [CH2]C(C)C(C=C)OC(=O)CC(C)C + hydrogen atom ([H])    102.1
C-H   [CH2]C(C)CC(=O)OC(C=C)C(C)C + hydrogen atom ([H])    102.1
C-H   C=[C]C(OC(=O)CC(C)C)C(C)C + hydrogen atom ([H])      109.4
C-H   [CH]=CC(OC(=O)CC(C)C)C(C)C + hydrogen atom ([H])     111.5

### C=CC(OC(=O)CC(F)(F)F)C(C)=O

bond  radicals formed                                        bond dissociation enthalpy (kcal/mol)
C-C   C=C[CH]OC(=O)CC(F)(F)F + acetyl radical (C[C]=O)       67.4
C-O   C=C[CH]C(C)=O + [O]C(=O)CC(F)(F)F                      71.4
C-H   C=C[C](OC(=O)CC(F)(F)F)C(C)=O + hydrogen atom ([H])    80.9
C-C   C=CC([C]=O)OC(=O)CC(F)(F)F + methyl radical ([CH3])    86.7
C-C   vinyl radical ([CH]=C) + CC(=O)[CH]OC(=O)CC(F)(F)F     92.9
C-C   [CH2]C(=O)OC(C=C)C(C)=O + F[C](F)F                     93.5
C-C   C=CC(O[C]=O)C(C)=O + [CH2]C(F)(F)F                     93.6
C-H   [CH2]C(=O)C(C=C)OC(=O)CC(F)(F)F + hydrogen atom ([H])  96.7
C-O   C=CC([O])C(C)=O + O=[C]CC(F)(F)F                       98.8
C-H   C=CC(OC(=O)[CH]C(F)(F)F)C(C)=O + hydrogen atom ([H])   100.4
C-H   C=[C]C(OC(=O)CC(F)(F)F)C(C)=O + hydrogen atom ([H])    110.6
C-H   [CH]=CC(OC(=O)CC(F)(F)F)C(C)=O + hydrogen atom ([H])   111.6
C-F   C=CC(OC(=O)C[C](F)F)C(C)=O + fluorine atom ([F])       126.6

### C=CC(OC(=O)CC(F)F)OC(F)(F)F

bond  radicals formed                                       bond dissociation enthalpy (kcal/mol)
C-O   C=C[CH]OC(F)(F)F + [O]C(=O)CC(F)F                     77.5
C-O   C=C[CH]OC(=O)CC(F)F + [O]C(F)(F)F                     84.5
C-H   C=C[C](OC(=O)CC(F)F)OC(F)(F)F + hydrogen atom ([H])   90.0
C-C   [CH2]C(=O)OC(C=C)OC(F)(F)F + F[CH]F                   90.4
C-C   C=CC(O[C]=O)OC(F)(F)F + [CH2]C(F)F                    95.2
C-O   C=CC([O])OC(F)(F)F + O=[C]CC(F)F                      98.7
C-H   C=CC(OC(=O)[CH]C(F)F)OC(F)(F)F + hydrogen atom ([H])  98.8
C-O   C=CC([O])OC(=O)CC(F)F + F[C](F)F                      101.8
C-H   C=CC(OC(=O)C[C](F)F)OC(F)(F)F + hydrogen atom ([H])   103.1
C-C   vinyl radical ([CH]=C) + O=C(CC(F)F)O[CH]OC(F)(F)F    103.6
C-H   [CH]=CC(OC(=O)CC(F)F)OC(F)(F)F + hydrogen atom ([H])  112.2
C-H   C=[C]C(OC(=O)CC(F)F)OC(F)(F)F + hydrogen atom ([H])   112.3
C-F   C=CC(OC(=O)C[CH]F)OC(F)(F)F + fluorine atom ([F])     121.1
C-F   C=CC(O[C](F)F)OC(=O)CC(F)F + fluorine atom ([F])      128.0

### C=CC(OC(=O)CC(N)=O)Oc1ccccc1

bond  radicals formed                                        bond dissociation enthalpy (kcal/mol)
C-O   C=C[CH]OC(=O)CC(N)=O + phenoxy radical ([O]c1ccccc1)   55.2
C-O   C=C[CH]Oc1ccccc1 + NC(=O)CC([O])=O                     77.8
C-C   [CH2]C(=O)OC(C=C)Oc1ccccc1 + N[C]=O                    83.9
C-H   C=C[C](OC(=O)CC(N)=O)Oc1ccccc1 + hydrogen atom ([H])   87.1
C-C   C=CC(O[C]=O)Oc1ccccc1 + [CH2]C(N)=O                    90.4
C-H   C=CC(OC(=O)[CH]C(N)=O)Oc1ccccc1 + hydrogen atom ([H])  93.0
C-O   C=CC([O])Oc1ccccc1 + NC(=O)C[C]=O                      99.5
C-N   C=CC(OC(=O)C[C]=O)Oc1ccccc1 + amino radical ([NH2])    101.1
C-C   vinyl radical ([CH]=C) + NC(=O)CC(=O)O[CH]Oc1ccccc1    101.4
C-O   C=CC([O])OC(=O)CC(N)=O + phenyl radical ([c]1ccccc1)   101.8
C-H   C=[C]C(OC(=O)CC(N)=O)Oc1ccccc1 + hydrogen atom ([H])   112.0
C-H   [CH]=CC(OC(=O)CC(N)=O)Oc1ccccc1 + hydrogen atom ([H])  112.1
C-H   C=CC(OC(=O)CC(N)=O)Oc1c[c]ccc1 + hydrogen atom ([H])   112.8
C-H   C=CC(OC(=O)CC(N)=O)Oc1cc[c]cc1 + hydrogen atom ([H])   113.8
N-H   C=CC(OC(=O)CC([NH])=O)Oc1ccccc1 + hydrogen atom ([H])  114.5
C-H   C=CC(OC(=O)CC(N)=O)Oc1[c]cccc1 + hydrogen atom ([H])   114.6

### C=CC(OC(=O)CC)C(F)(F)F

bond  radicals formed                                     bond dissociation enthalpy (kcal/mol)
C-O   C=C[CH]C(F)(F)F + CCC([O])=O                        73.4
C-C   C=C[CH]OC(=O)CC + F[C](F)F                          80.9
C-C   [CH2]C(=O)OC(C=C)C(F)(F)F + methyl radical ([CH3])  86.9
C-H   C=C[C](OC(=O)CC)C(F)(F)F + hydrogen atom ([H])      88.0
C-H   C=CC(OC(=O)[CH]C)C(F)(F)F + hydrogen atom ([H])     93.8
C-C   C=CC(O[C]=O)C(F)(F)F + ethyl radical ([CH2]C)       95.0
C-C   vinyl radical ([CH]=C) + CCC(=O)O[CH]C(F)(F)F       100.3
C-O   C=CC([O])C(F)(F)F + CC[C]=O                         101.7
C-H   [CH2]CC(=O)OC(C=C)C(F)(F)F + hydrogen atom ([H])    102.0
C-H   C=[C]C(OC(=O)CC)C(F)(F)F + hydrogen atom ([H])      111.1
C-H   [CH]=CC(OC(=O)CC)C(F)(F)F + hydrogen atom ([H])     112.3
C-F   C=CC(OC(=O)CC)[C](F)F + fluorine atom ([F])         127.5